Calculated conformers (isolated molecules, atoms numbered as in the SMILES, hydrogens last, ±0.4 kJ/mol)

O=C(/C=C\[C@@H](O)C(F)F)CO

conformer: shape, energy above the lowest (kJ/mol)
1: O1-C2-C3-C4 14°; C3-C4-C5-O6 157°; C4-C5-O6-H15 173°; C4-C5-C7-F8 -56°; O1-C2-C10-O11 0°; hydrogen bond O11-H···O1 2.03 Å, 0.00
2: O1-C2-C3-C4 -16°; C3-C4-C5-O6 70°; C4-C5-O6-H15 -75°; C4-C5-C7-F8 50°; O1-C2-C10-O11 1°; hydrogen bond O6-H···O1 1.98 Å; hydrogen bond O11-H···O1 2.04 Å, 1.44
3: O1-C2-C3-C4 3°; C3-C4-C5-O6 147°; C4-C5-O6-H15 -177°; C4-C5-C7-F8 -178°; O1-C2-C10-O11 0°; hydrogen bond O11-H···O1 2.02 Å, 6.83
4: O1-C2-C3-C4 -16°; C3-C4-C5-O6 73°; C4-C5-O6-H15 -75°; C4-C5-C7-F8 -63°; O1-C2-C10-O11 1°; hydrogen bond O6-H···O1 2.03 Å; hydrogen bond O11-H···O1 2.03 Å, 10.52
5: O1-C2-C3-C4 -14°; C3-C4-C5-O6 68°; C4-C5-O6-H15 -71°; C4-C5-C7-F8 -55°; O1-C2-C10-O11 174°; hydrogen bond O6-H···O1 1.92 Å, 13.13

O=C(/C=C/[C@@H](O)C(F)F)Cc1ccccc1

1: O1-C2-C3-C4 -1°; C3-C4-C5-O6 -2°; C4-C5-O6-H20 -180°; C4-C5-C7-F8 -179°; O1-C2-C10-C11 115°, 0.00
2: O1-C2-C3-C4 -177°; C3-C4-C5-O6 1°; C4-C5-O6-H20 -176°; C4-C5-C7-F8 178°; O1-C2-C10-C11 103°, 1.00
3: O1-C2-C3-C4 180°; C3-C4-C5-O6 140°; C4-C5-O6-H20 177°; C4-C5-C7-F8 -174°; O1-C2-C10-C11 106°, 4.22
4: O1-C2-C3-C4 -180°; C3-C4-C5-O6 140°; C4-C5-O6-H20 178°; C4-C5-C7-F8 -174°; O1-C2-C10-C11 104°, 4.25
5: O1-C2-C3-C4 -6°; C3-C4-C5-O6 -1°; C4-C5-O6-H20 175°; C4-C5-C7-F8 -63°; O1-C2-C10-C11 -110°, 6.26